**Calculated effects of one substituent (isolated molecules, 298.15 K, from a machine-learned potential, ±2 kJ/mol)**

Bond dissociation enthalpy:

substituent	molecule	product	bond dissociation enthalpy (kJ/mol)
tert-butyl	C#Cc1ccc2ccc(C(C)(C)C)nc2c1	C#Cc1ccc2[c]cc(C(C)(C)C)nc2c1 + [H]	469.3
isopropyl	C#Cc1ccc2ccc(C(C)C)nc2c1	C#Cc1ccc2[c]cc(C(C)C)nc2c1 + [H]	469.8
ethyl	C#Cc1ccc2ccc(CC)nc2c1	C#Cc1ccc2[c]cc(CC)nc2c1 + [H]	469.9
aminomethyl	C#Cc1ccc2ccc(CN)nc2c1	C#Cc1ccc2[c]cc(CN)nc2c1 + [H]	470.0
dimethylamino	C#Cc1ccc2ccc(N(C)C)nc2c1	C#Cc1ccc2[c]cc(N(C)C)nc2c1 + [H]	470.0
methyl	C#Cc1ccc2ccc(C)nc2c1	C#Cc1ccc2[c]cc(C)nc2c1 + [H]	470.2
cyclopropyl	C#Cc1ccc2ccc(C3CC3)nc2c1	C#Cc1ccc2[c]cc(C3CC3)nc2c1 + [H]	470.2
phenyl	C#Cc1ccc2ccc(-c3ccccc3)nc2c1	C#Cc1ccc2[c]cc(-c3ccccc3)nc2c1 + [H]	470.5
H	C#Cc1ccc2cccnc2c1	C#Cc1ccc2[c]ccnc2c1 + [H]	470.7
vinyl	C#Cc1ccc2ccc(C=C)nc2c1	C#Cc1ccc2[c]cc(C=C)nc2c1 + [H]	470.8
acetyl	C#Cc1ccc2ccc(C(C)=O)nc2c1	C#Cc1ccc2[c]cc(C(C)=O)nc2c1 + [H]	470.8
methylthio	C#Cc1ccc2ccc(SC)nc2c1	C#Cc1ccc2[c]cc(SC)nc2c1 + [H]	471.2
amino	C#Cc1ccc2ccc(N)nc2c1	C#Cc1ccc2[c]cc(N)nc2c1 + [H]	471.4
formyl	C#Cc1ccc2ccc(C=O)nc2c1	C#Cc1ccc2[c]cc(C=O)nc2c1 + [H]	471.7
mercapto	C#Cc1ccc2ccc(S)nc2c1	C#Cc1ccc2[c]cc(S)nc2c1 + [H]	471.7
carbamoyl	C#Cc1ccc2ccc(C(N)=O)nc2c1	C#Cc1ccc2[c]cc(C(N)=O)nc2c1 + [H]	471.8
hydroxymethyl	C#Cc1ccc2ccc(CO)nc2c1	C#Cc1ccc2[c]cc(CO)nc2c1 + [H]	471.8
methoxycarbonyl	C#Cc1ccc2ccc(C(=O)OC)nc2c1	C#Cc1ccc2[c]cc(C(=O)OC)nc2c1 + [H]	472.0
ethynyl	C#Cc1ccc2ccc(C#C)nc2c1	C#Cc1ccc2[c]cc(C#C)nc2c1 + [H]	472.0
bromo	C#Cc1ccc2ccc(Br)nc2c1	C#Cc1ccc2[c]cc(Br)nc2c1 + [H]	472.4
acetamido	C#Cc1ccc2ccc(NC(C)=O)nc2c1	C#Cc1ccc2[c]cc(NC(C)=O)nc2c1 + [H]	472.4
methylsulfonyl	C#Cc1ccc2ccc(S(C)(=O)=O)nc2c1	C#Cc1ccc2[c]cc(S(C)(=O)=O)nc2c1 + [H]	472.6
methoxy	C#Cc1ccc2ccc(OC)nc2c1	C#Cc1ccc2[c]cc(OC)nc2c1 + [H]	472.6
trifluoromethyl	C#Cc1ccc2ccc(C(F)(F)F)nc2c1	C#Cc1ccc2[c]cc(C(F)(F)F)nc2c1 + [H]	472.8
chloro	C#Cc1ccc2ccc(Cl)nc2c1	C#Cc1ccc2[c]cc(Cl)nc2c1 + [H]	473.0
carboxy	C#Cc1ccc2ccc(C(=O)O)nc2c1	C#Cc1ccc2[c]cc(C(=O)O)nc2c1 + [H]	473.4
hydroxy	C#Cc1ccc2ccc(O)nc2c1	C#Cc1ccc2[c]cc(O)nc2c1 + [H]	473.4
acetoxy	C#Cc1ccc2ccc(OC(C)=O)nc2c1	C#Cc1ccc2[c]cc(OC(C)=O)nc2c1 + [H]	473.8
cyano	C#Cc1ccc2ccc(C#N)nc2c1	C#Cc1ccc2[c]cc(C#N)nc2c1 + [H]	474.1
fluoro	C#Cc1ccc2ccc(F)nc2c1	C#Cc1ccc2[c]cc(F)nc2c1 + [H]	474.7
nitro	C#Cc1ccc2ccc([N+](=O)[O-])nc2c1	C#Cc1ccc2[c]cc([N+](=O)[O-])nc2c1 + [H]	474.9

substituent	molecule	product	bond dissociation enthalpy (kJ/mol)
carbamoyl	C=CCCc1cccc(C(N)=O)c1	C=CCCc1cc[c]c(C(N)=O)c1 + [H]	465.2
dimethylamino	C=CCCc1cccc(N(C)C)c1	C=CCCc1cc[c]c(N(C)C)c1 + [H]	466.2
tert-butyl	C=CCCc1cccc(C(C)(C)C)c1	C=CCCc1cc[c]c(C(C)(C)C)c1 + [H]	466.7
acetyl	C=CCCc1cccc(C(C)=O)c1	C=CCCc1cc[c]c(C(C)=O)c1 + [H]	468.8
isopropyl	C=CCCc1cccc(C(C)C)c1	C=CCCc1cc[c]c(C(C)C)c1 + [H]	469.8
cyclopropyl	C=CCCc1cccc(C2CC2)c1	C=CCCc1cc[c]c(C2CC2)c1 + [H]	470.0
methylthio	C=CCCc1cccc(SC)c1	C=CCCc1cc[c]c(SC)c1 + [H]	470.2
aminomethyl	C=CCCc1cccc(CN)c1	C=CCCc1cc[c]c(CN)c1 + [H]	471.5
ethyl	C=CCCc1cccc(CC)c1	C=CCCc1cc[c]c(CC)c1 + [H]	471.8
phenyl	C=CCCc1cccc(-c2ccccc2)c1	C=CCCc1cc[c]c(-c2ccccc2)c1 + [H]	471.8
methyl	C=CCCc1cccc(C)c1	C=CCCc1cc[c]c(C)c1 + [H]	471.8
methoxy	C=CCCc1cccc(OC)c1	C=CCCc1cc[c]c(OC)c1 + [H]	471.9
benzyl	C=CCCc1cccc(Cc2ccccc2)c1	C=CCCc1cc[c]c(Cc2ccccc2)c1 + [H]	472.0
hydroxymethyl	C=CCCc1cccc(CO)c1	C=CCCc1cc[c]c(CO)c1 + [H]	472.3
H	C=CCCc1ccccc1	C=CCCc1cc[c]cc1 + [H]	472.3
mercapto	C=CCCc1cccc(S)c1	C=CCCc1cc[c]c(S)c1 + [H]	473.1
vinyl	C=CCCc1cccc(C=C)c1	C=CCCc1cc[c]c(C=C)c1 + [H]	473.4
acetamido	C=CCCc1cccc(NC(C)=O)c1	C=CCCc1cc[c]c(NC(C)=O)c1 + [H]	473.4
amino	C=CCCc1cccc(N)c1	C=CCCc1cc[c]c(N)c1 + [H]	474.6
hydroxy	C=CCCc1cccc(O)c1	C=CCCc1cc[c]c(O)c1 + [H]	475.0
formyl	C=CCCc1cccc(C=O)c1	C=CCCc1cc[c]c(C=O)c1 + [H]	475.2
methoxycarbonyl	C=CCCc1cccc(C(=O)OC)c1	C=CCCc1cc[c]c(C(=O)OC)c1 + [H]	476.6
carboxy	C=CCCc1cccc(C(=O)O)c1	C=CCCc1cc[c]c(C(=O)O)c1 + [H]	477.2
ethynyl	C#Cc1cccc(CCC=C)c1	C#Cc1[c]ccc(CCC=C)c1 + [H]	477.9
bromo	C=CCCc1cccc(Br)c1	C=CCCc1cc[c]c(Br)c1 + [H]	478.3
trifluoromethyl	C=CCCc1cccc(C(F)(F)F)c1	C=CCCc1cc[c]c(C(F)(F)F)c1 + [H]	478.4
cyano	C=CCCc1cccc(C#N)c1	C=CCCc1cc[c]c(C#N)c1 + [H]	480.0
chloro	C=CCCc1cccc(Cl)c1	C=CCCc1cc[c]c(Cl)c1 + [H]	480.0
methylsulfonyl	C=CCCc1cccc(S(C)(=O)=O)c1	C=CCCc1cc[c]c(S(C)(=O)=O)c1 + [H]	480.4
acetoxy	C=CCCc1cccc(OC(C)=O)c1	C=CCCc1cc[c]c(OC(C)=O)c1 + [H]	480.9
fluoro	C=CCCc1cccc(F)c1	C=CCCc1cc[c]c(F)c1 + [H]	483.2
nitro	C=CCCc1cccc([N+](=O)[O-])c1	C=CCCc1cc[c]c([N+](=O)[O-])c1 + [H]	484.2

Proton affinity:

substituent	molecule	product	proton affinity (kJ/mol)
formyl	COC(=O)CC(O)CC=O	COC(=O)CC([OH2+])CC=O	880.2
carboxy	COC(=O)CC(O)CC(=O)O	COC(=O)CC([OH2+])CC(=O)O	885.1
acetyl	COC(=O)CC(O)CC(C)=O	COC(=O)CC([OH2+])CC(C)=O	898.7
hydroxymethyl	COC(=O)CC(O)CCO	COC(=O)CC([OH2+])CCO	899.5
acetoxy	COC(=O)CC(O)COC(C)=O	COC(=O)CC([OH2+])COC(C)=O	900.0
amino	COC(=O)CC(O)CN	COC(=O)CC([OH2+])CN	900.5
methoxycarbonyl	COC(=O)CC(O)CC(=O)OC	COC(=O)CC([OH2+])CC(=O)OC	901.1